Reaction enthalpies from bond strengths, calculated (gas phase, 298.15 K, bond dissociation enthalpies in kcal/mol, from a machine-learned potential, ±0.6 kcal/mol)

C=CC(OC(=O)CN(C)C)[N+](=O)[O-] + ammonia (N) → C=CC(OC(N)=O)[N+](=O)[O-] + trimethylamine (CN(C)C)
Broken: C-C in C=CC(OC(=O)CN(C)C)[N+](=O)[O-] 87.2, N-H in ammonia (N) 107.2
Formed: C-N in C=CC(OC(N)=O)[N+](=O)[O-] 108.2, C-H in trimethylamine (CN(C)C) 92.4
ΔH = 194.4 - 200.6 = -6.2 kcal/mol

C=CC(OC(=O)CN)C1CO1 + hydrogen chloride (Cl) → chlorooxirane (ClC1CO1) + C=CCOC(=O)CN
Broken: C-C in C=CC(OC(=O)CN)C1CO1 79.5, Cl-H in hydrogen chloride (Cl) 103.0
Formed: C-Cl in chlorooxirane (ClC1CO1) 89.2, C-H in C=CCOC(=O)CN 83.2
ΔH = 182.5 - 172.4 = 10.1 kcal/mol

C=CC(OC(=O)CO)c1ccc([N+](=O)[O-])cc1 + hydrogen chloride (Cl) → O=C(Cl)CO + C=CC(O)c1ccc([N+](=O)[O-])cc1
Broken: C-O in C=CC(OC(=O)CO)c1ccc([N+](=O)[O-])cc1 102.1, Cl-H in hydrogen chloride (Cl) 103.0
Formed: C-Cl in O=C(Cl)CO 84.8, O-H in C=CC(O)c1ccc([N+](=O)[O-])cc1 107.5
ΔH = 205.1 - 192.3 = 12.8 kcal/mol